Computed binding of pairs of molecules (gas phase, best geometry found, against the relaxed molecules far apart, ±0.1 kcal/mol)

pair: binding energy (kcal/mol)
CCC/N=N/C with CS: 3.3
CSC with C: 1.5
CO[SiH2]C(C)=O with C=C: 2.5
F with C1CCOC1: 11.3
NC(N)=O with NN: 10.0
OC1C=CC=C1 with c1cc[nH]c1: 6.4
CC#N with BrBr: 4.5
C=CCCCC with Nc1ccccc1: 4.2
CO with CC=O: 6.4
C=C[C@@H]1C[C@@H]1C with CS: 3.1
Clc1ccccc1 with O=C=O: 2.4
[SiH4] with S=C=S: 1.7

22
CCC/N=N/C and CS, binding energy 3.3 kcal/mol
C 0.529 0.427 1.965
C 1.013 1.526 1.031
C -0.105 2.083 0.160
N -0.535 1.059 -0.795
N -1.738 0.776 -0.693
C -2.157 -0.249 -1.646
H 0.083 -0.394 1.403
H -0.230 0.806 2.649
H 1.349 0.024 2.557
H 1.439 2.347 1.609
H 1.806 1.150 0.383
H 0.271 2.916 -0.437
H -0.955 2.417 0.758
H -2.540 -1.096 -1.080
H -1.336 -0.563 -2.289
H -2.975 0.162 -2.234
C 1.343 -2.045 -0.877
S 0.067 -3.199 -0.310
H 0.948 -1.038 -0.980
H 1.657 -2.404 -1.854
H 2.199 -2.057 -0.209
H -0.132 -2.647 0.891

14
CSC and C, binding energy 1.5 kcal/mol
C 1.241 -0.579 1.338
S 1.520 -0.960 -0.397
C 1.388 0.708 -1.056
H 2.018 0.083 1.716
H 1.276 -1.516 1.887
H 0.264 -0.120 1.478
H 1.552 0.649 -2.129
H 0.397 1.118 -0.869
H 2.144 1.355 -0.616
C -2.358 -0.147 -0.270
H -2.755 0.135 -1.241
H -3.043 -0.840 0.211
H -1.391 -0.627 -0.401
H -2.253 0.741 0.348

20
CO[SiH2]C(C)=O and C=C, binding energy 2.5 kcal/mol
C 0.140 2.635 -2.033
O 0.532 1.633 -1.108
Si -0.123 1.521 0.386
C 0.718 0.065 1.283
C 1.852 -0.708 0.673
O 0.278 -0.192 2.393
H -0.919 2.544 -2.282
H 0.726 2.506 -2.939
H 0.326 3.633 -1.632
H -1.576 1.267 0.325
H 0.115 2.753 1.166
H 2.678 -0.029 0.457
H 2.176 -1.498 1.346
H 1.530 -1.127 -0.282
C -0.914 -2.919 0.528
C -1.902 -2.083 0.217
H -0.612 -3.710 -0.144
H -0.385 -2.832 1.467
H -2.203 -1.297 0.896
H -2.438 -2.164 -0.718